# Reaction enthalpies from bond strengths (computed, gas phase, 298.15 K, bond dissociation enthalpies in kcal/mol, ±0.5 kcal/mol)

COC(=O)CC([SiH3])Cl + Cl -> O=C(CC([SiH3])Cl)OCCl + [H][H]
Broken: C-H in COC(=O)CC([SiH3])Cl 99.7, Cl-H in Cl 103.0
Formed: C-Cl in O=C(CC([SiH3])Cl)OCCl 82.7, H-H in [H][H] 104.1
ΔH = 202.7 - 186.8 = 15.9 kcal/mol

COCC(C)Cl + Br -> CC(Cl)Br + COC
Broken: C-C in COCC(C)Cl 84.9, Br-H in Br 87.2
Formed: C-Br in CC(Cl)Br 65.1, C-H in COC 96.1
ΔH = 172.1 - 161.2 = 10.9 kcal/mol

COCC(Cl)OC(C)=O + Cl -> COCC(Cl)Cl + CC(=O)O
Broken: C-O in COCC(Cl)OC(C)=O 87.5, Cl-H in Cl 103.0
Formed: C-Cl in COCC(Cl)Cl 79.6, O-H in CC(=O)O 109.3
ΔH = 190.5 - 188.9 = 1.6 kcal/mol

COCCC(Cl)CCO + Br -> OCCC(Cl)Br + CCOC
Broken: C-C in COCCC(Cl)CCO 90.1, Br-H in Br 87.2
Formed: C-Br in OCCC(Cl)Br 66.1, C-H in CCOC 102.5
ΔH = 177.3 - 168.6 = 8.7 kcal/mol

COc1ccc(C(Cl)COC(C)=O)cc1 + C -> CCl + COc1ccc(CCOC(C)=O)cc1
Broken: Cl-C in COc1ccc(C(Cl)COC(C)=O)cc1 73.4, C-H in C 104.7
Formed: Cl-C in CCl 83.6, C-H in COc1ccc(CCOC(C)=O)cc1 89.3
ΔH = 178.1 - 172.9 = 5.2 kcal/mol